**Calculated vibrations of N#Cc1ccc(CC(=C=O)OC(F)(F)F)cc1, C11H6F3NO2 (isolated molecules, harmonic)**

Vibrational wavenumbers, cm⁻¹: 22, 25, 37, 41, 75, 107, 114, 154, 182, 242, 278, 337, 338, 407, 423, 431, 457, 490, 508, 547, 560, 574, 633, 656, 678, 706, 713, 771, 802, 844, 856, 869, 917, 964, 978, 991, 1042, 1127, 1185, 1200, 1210, 1218, 1222, 1235, 1255, 1308, 1318, 1336, 1348, 1408, 1443, 1509, 1549, 1614, 1662, 2197, 2282, 3040, 3087, 3185, 3186, 3212, 3213
Zero-point energy: 94.8 kcal/mol
Entropy at 298.15 K (vibrations below 60 cm^-1 counted as 60): 521.0 J/(mol K)
Rotational constants (GHz): 1.404, 0.195, 0.192